**Calculated bond lengths and angles (isolated molecules, atoms numbered as in the SMILES, hydrogens last)**

S[C@@H]1CC[C@@H]1c1ccco1

bond,length (Å)
S1-C2,1.795
C2-C3,1.540
C3-C4,1.545
C4-C5,1.554
C5-C6,1.477
C6:C7,1.357
C7:C8,1.433
C8:C9,1.353
C9:O10,1.363
C5-C2,1.565
O10:C6,1.368
S1-H11,1.339
C2-H12,1.090
C3-H13,1.088
C3-H14,1.087
C4-H15,1.086
C4-H16,1.088
C5-H17,1.088
C7-H18,1.075
C8-H19,1.075
C9-H20,1.074

angle,value (degrees)
S1-C2-C3,121.2
S1-C2-C5,121.3
C3-C2-C5,89.3
C2-C3-C4,88.2
C3-C4-C5,89.5
C4-C5-C6,114.8
C4-C5-C2,87.0
C6-C5-C2,115.2
C5-C6-C7,132.7
C5-C6-O10,117.4
C7-C6-O10,109.8
C6-C7-C8,106.7
C7-C8-C9,106.0
C8-C9-O10,110.6

S[C@@H]1CC[C@H]1c1ccco1

bond,length (Å)
S1-C2,1.795
C2-C3,1.539
C3-C4,1.544
C4-C5,1.551
C5-C6,1.473
C6:C7,1.358
C7:C8,1.433
C8:C9,1.353
C9:O10,1.361
C5-C2,1.551
O10:C6,1.366
S1-H11,1.339
C2-H12,1.090
C3-H13,1.090
C3-H14,1.086
C4-H15,1.088
C4-H16,1.087
C5-H17,1.090
C7-H18,1.076
C8-H19,1.075
C9-H20,1.074

angle,value (degrees)
S1-C2-C3,121.3
S1-C2-C5,120.6
C3-C2-C5,88.8
C2-C3-C4,87.7
C3-C4-C5,88.6
C4-C5-C6,120.1
C4-C5-C2,87.1
C6-C5-C2,118.8
C5-C6-C7,133.7
C5-C6-O10,116.4
C7-C6-O10,109.9
C6-C7-C8,106.6
C7-C8-C9,105.9
C8-C9-O10,110.6

S[C@@H]1CC[C@@H]1c1ccncc1

bond,length (Å)
S1-C2,1.794
C2-C3,1.539
C3-C4,1.544
C4-C5,1.548
C5-C6,1.498
C6:C7,1.394
C7:C8,1.388
C8:N9,1.336
N9:C10,1.334
C10:C11,1.391
C5-C2,1.570
C11:C6,1.393
S1-H12,1.339
C2-H13,1.090
C3-H14,1.089
C3-H15,1.087
C4-H16,1.088
C4-H17,1.088
C5-H18,1.089
C7-H19,1.082
C8-H20,1.082
C10-H21,1.083
C11-H22,1.081

angle,value (degrees)
S1-C2-C3,121.2
S1-C2-C5,122.1
C3-C2-C5,89.1
C2-C3-C4,87.9
C3-C4-C5,89.7
C4-C5-C6,116.4
C4-C5-C2,86.7
C6-C5-C2,113.8
C5-C6-C7,119.5
C5-C6-C11,123.8
C7-C6-C11,116.6
C6-C7-C8,119.7
C7-C8-N9,123.8
C8-N9-C10,116.3

S[C@@H]1CC[C@H]1c1ccncc1

bond,length (Å)
S1-C2,1.798
C2-C3,1.540
C3-C4,1.544
C4-C5,1.548
C5-C6,1.495
C6:C7,1.392
C7:C8,1.390
C8:N9,1.335
N9:C10,1.335
C10:C11,1.389
C5-C2,1.546
C11:C6,1.392
S1-H12,1.339
C2-H13,1.091
C3-H14,1.089
C3-H15,1.086
C4-H16,1.089
C4-H17,1.087
C5-H18,1.093
C7-H19,1.081
C8-H20,1.082
C10-H21,1.083
C11-H22,1.082

angle,value (degrees)
S1-C2-C3,120.8
S1-C2-C5,121.1
C3-C2-C5,88.6
C2-C3-C4,87.9
C3-C4-C5,88.4
C4-C5-C6,119.8
C4-C5-C2,87.5
C6-C5-C2,119.6
C5-C6-C7,121.6
C5-C6-C11,121.2
C7-C6-C11,117.2
C6-C7-C8,119.1
C7-C8-N9,124.0
C8-N9-C10,116.5